Calculated positions (Å) and forces (kJ/mol/Å, ±0.9), one bond to hydrogen stretched or pressed. Atoms in the order of the SMILES, hydrogens last

molecule,bond,relaxed length (Å),length (Å),"force on H, away from its neighbour (kJ/mol/Å)",energy above the relaxed shape (kJ/mol)
N#CCC(=O)SCN,C3–H9,1.090,1.417,-434.2,96.3
OO/C=C/Cl,C4–H8,1.074,1.289,-423.0,55.5
Nc1ccc([C@H](Cl)CBr)cc1,C10–H19,1.082,1.190,-266.2,15.8

# N#CCC(=O)SCN

{"atoms": ["N", "C", "C", "C", "O", "S", "C", "N", "H", "H", "H", "H", "H", "H"],
 "positions": [[-3.959, 0.439, 0.904], [-3.076, 0.097, 0.243], [-1.984, -0.341, -0.618], [-0.623, 0.129, -0.114], [-0.463, 0.695, 0.937], [0.683, -0.266, -1.232], [2.079, 0.432, -0.242], [2.423, -0.25, 0.962], [-2.188, 0.143, -1.934], [-1.974, -1.43, -0.674], [2.912, 0.429, -0.941], [1.8, 1.457, -0.02], [1.666, -0.202, 1.629], [2.657, -1.218, 0.798]],
 "forces": [[-5.0, 0.7, 6.9], [12.1, 3.6, -35.7], [-56.3, 131.3, -318.8], [-0.9, 9.9, -34.0], [-7.0, -1.8, 2.4], [0.4, 1.3, 2.0], [0.6, -4.2, -2.7], [0.9, -3.1, 2.9], [61.5, -149.6, 402.9], [-5.4, 7.3, -27.1], [-1.2, 0.5, 1.3], [-0.4, 0.9, 0.4], [0.7, 0.4, -0.6], [-0.2, 2.5, 0.3]]}

# OO/C=C/Cl

{"atoms": ["O", "O", "C", "C", "Cl", "H", "H", "H"],
 "positions": [[0.318, 0.812, -1.571], [-0.187, -0.51, -1.284], [-0.161, -0.72, 0.062], [0.232, 0.136, 0.999], [0.184, -0.335, 2.658], [-0.477, 1.211, -1.942], [-0.509, -1.721, 0.275], [0.671, 1.325, 0.763]],
 "forces": [[-0.6, -2.2, -7.2], [0.6, 3.4, -4.4], [6.7, 16.9, -3.1], [135.1, 363.8, -50.6], [2.3, 6.7, -8.7], [-0.9, -0.3, -1.1], [0.9, 2.4, 2.9], [-144.2, -391.0, 72.4]]}

# Nc1ccc([C@H](Cl)CBr)cc1

{"atoms": ["N", "C", "C", "C", "C", "C", "Cl", "C", "Br", "C", "C", "H", "H", "H", "H", "H", "H", "H", "H", "H"],
 "positions": [[-0.082, -3.53, 0.288], [-0.166, -2.14, 0.248], [-0.39, -1.478, -0.964], [-0.418, -0.095, -1.014], [-0.223, 0.668, 0.137], [-0.217, 2.163, 0.089], [-1.795, 2.795, -0.537], [0.845, 2.763, -0.81], [2.611, 2.355, -0.11], [-0.002, 0.007, 1.34], [0.029, -1.38, 1.4], [-0.279, -3.936, 1.187], [-0.577, -4.001, -0.45], [-0.542, -2.056, -1.866], [-0.613, 0.396, -1.959], [-0.122, 2.571, 1.093], [0.77, 3.844, -0.845], [0.802, 2.348, -1.812], [0.171, 0.639, 2.333], [0.21, -1.875, 2.345]],
 "forces": [[0.9, -0.4, -1.7], [-1.8, 2.8, -3.8], [1.0, -0.4, 0.5], [-0.5, -2.7, -1.8], [1.8, 11.0, 9.8], [0.5, 3.0, -1.3], [0.1, -0.2, 0.0], [0.3, -2.6, -1.0], [0.0, 0.1, -0.2], [35.1, 127.9, 203.6], [3.1, 4.1, 15.3], [-0.4, -0.8, 1.2], [0.3, 0.6, 1.2], [-0.4, 0.0, -0.9], [0.1, -0.3, 2.2], [-0.3, -1.7, -0.7], [-0.5, 1.0, 0.6], [0.0, 0.1, 0.8], [-38.7, -141.5, -222.1], [-0.3, -0.1, -1.5]]}